# Calculated bond dissociation enthalpies of C#Cc1ccc2c(C3CC3)c[nH]c2c1 (gas phase, 298.15 K, machine-learned potential, ±0.6 kcal/mol)

bond: radicals formed, bond dissociation enthalpy (kcal/mol)
- N-H: C#Cc1ccc2c(c1)[N]C=C2C1CC1 + hydrogen atom ([H]), 88.0
- C-H: C#Cc1ccc2c([C]3CC3)c[nH]c2c1 + hydrogen atom ([H]), 97.4
- C-H: C#Cc1ccc2c(C3[CH]C3)c[nH]c2c1 + hydrogen atom ([H]), 108.7
- C-H: C#Cc1c[c]c2c(C3CC3)c[nH]c2c1 + hydrogen atom ([H]), 112.8
- C-H: C#Cc1[c]cc2c(C3CC3)c[nH]c2c1 + hydrogen atom ([H]), 114.2
- C-H: C#Cc1[c]c2[nH]cc(C3CC3)c2cc1 + hydrogen atom ([H]), 114.6
- C-H: C#Cc1ccc2c(C3CC3)[c][nH]c2c1 + hydrogen atom ([H]), 119.3
- C-C: C#Cc1ccc2[c]c[nH]c2c1 + [CH]1CC1, 119.6
- C-H: [C]#Cc1ccc2c(C3CC3)c[nH]c2c1 + hydrogen atom ([H]), 127.6
- C-C: [C]#C + [c]1ccc2c(C3CC3)c[nH]c2c1, 140.4